# Calculated conformers of COC(=O)/C=C(\O)Cc1ccc(F)cc1 (isolated molecules, atoms numbered as in the SMILES, hydrogens last, from a machine-learned potential, ±0.1 kcal/mol)

{"conformer": "1", "shape": "C1-O2-C3-O4 0°; O2-C3-C5-C6 180°; C5-C6-O7-H20 0°; C5-C6-C8-C9 0°; C6-C8-C9-C10 -89°; hydrogen bond O7-H···O4 1.72 Å", "relative_energy_kcal_per_mol": 0.00}
{"conformer": "2", "shape": "C1-O2-C3-O4 -1°; O2-C3-C5-C6 -180°; C5-C6-O7-H20 1°; C5-C6-C8-C9 -112°; C6-C8-C9-C10 -83°; hydrogen bond O7-H···O4 1.72 Å", "relative_energy_kcal_per_mol": 0.55}
{"conformer": "3", "shape": "C1-O2-C3-O4 0°; O2-C3-C5-C6 -180°; C5-C6-O7-H20 -1°; C5-C6-C8-C9 108°; C6-C8-C9-C10 72°; hydrogen bond O7-H···O4 1.71 Å", "relative_energy_kcal_per_mol": 0.61}
{"conformer": "4", "shape": "C1-O2-C3-O4 0°; O2-C3-C5-C6 -179°; C5-C6-O7-H20 1°; C5-C6-C8-C9 -104°; C6-C8-C9-C10 -73°; hydrogen bond O7-H···O4 1.71 Å", "relative_energy_kcal_per_mol": 0.62}